**Calculated geometry (gas phase, Å, at the energy minimum)**

O[C@@H](C1CCC1)[C@H](O)COc1ccccc1, C13H18O3:

34
O[C@@H](C1CCC1)[C@H](O)COc1ccccc1
H -1.9471 4.6114 0.4409
H 4.0123 -2.9454 -3.1392
C -0.8715 1.7184 0.7569
H -0.0793 -1.9630 -2.3544
O -0.0963 0.2315 2.5211
H 1.6627 -2.7529 -3.8882
C -1.3258 3.7504 0.2080
H -2.2261 2.0762 -1.0364
C 0.9388 -2.0389 -2.0064
C 3.2503 -2.5967 -2.4580
C 2.6046 -1.8081 -0.2718
H -2.7766 -0.3954 0.6329
H -0.6761 3.9977 -0.6298
H -2.9580 2.3340 0.5593
C -0.9716 -1.1271 -0.1650
H -1.9626 0.9523 2.4168
C 1.2819 -1.6993 -0.7021
O -1.9615 -1.6745 1.9713
C -1.2089 0.5974 1.7101
C -0.5324 3.0980 1.3618
C 1.9333 -2.4878 -2.8760
O 0.3917 -1.2452 0.2285
H 0.5164 3.3577 1.4771
H 2.8459 -1.5445 0.7483
H -1.2411 -1.5741 2.6042
H -0.0818 1.4064 0.0691
H 0.5594 -0.1458 1.9237
C -2.0312 2.3943 -0.0138
H -1.0376 3.2281 2.3191
H 4.6024 -2.3363 -0.8063
H -1.0560 -0.4204 -0.9959
C 3.5803 -2.2537 -1.1477
H -1.3526 -2.1004 -0.4800
C -1.7860 -0.6444 1.0220

Rotational constants (GHz): 0.856, 0.281, 0.256

O[C@H](COc1ccccc1)[C@H](O)c1ccncc1, C14H15NO3:

33
O[C@H](COc1ccccc1)[C@H](O)c1ccncc1
O -3.1837 1.6205 1.0643
C -1.6871 -1.5634 3.4109
C 1.1216 -0.3252 -2.8538
N -1.1239 -2.6301 2.8380
H 1.1372 2.2667 0.1943
H 0.7973 0.6865 0.9437
H 4.2369 -1.5285 -3.4416
C 3.6389 -0.4367 -1.6947
O 0.2563 0.8611 -1.0421
C 3.4281 -1.0278 -2.9305
C -0.8704 -2.5443 1.5292
C 1.3414 0.2646 -1.6077
O -1.2180 3.1183 -0.0293
C -2.0114 -0.3965 2.7287
C -0.9055 1.9615 0.7127
C 2.6030 0.2124 -1.0226
H -0.9230 -1.4149 -0.2988
C 0.4283 1.4371 0.2400
H -2.1315 3.3366 0.1780
H 2.7937 0.6678 -0.0636
H -0.8044 2.2041 1.7789
C 2.1601 -0.9668 -3.5072
C -1.1586 -1.4257 0.7569
H -1.8909 -1.6470 4.4707
H -0.4157 -3.4154 1.0757
C -2.0299 0.9352 0.5831
H -2.4763 0.4311 3.2452
C -1.7413 -0.3184 1.3663
H -2.1444 0.6943 -0.4749
H 0.1345 -0.2628 -3.2894
H -3.9597 1.1005 0.8483
H 1.9808 -1.4208 -4.4716
H 4.6175 -0.4739 -1.2370

Rotational constants (GHz): 0.621, 0.272, 0.213

O[C@H](C[SiH3])[C@H](O)c1ccco1, C7H12O3Si:

23
O[C@H](C[SiH3])[C@H](O)c1ccco1
H -1.6414 0.4633 -2.1813
C -1.5957 1.3713 1.3778
H 1.2725 -0.1828 1.0058
H -0.4447 -2.0045 -2.1564
H -1.6525 -1.1173 0.1258
C -1.1398 -0.3903 -0.5042
H 2.5030 -3.4504 -0.0979
C 1.0670 -1.1363 0.5150
H -0.4058 3.9980 -0.2141
H -2.0494 0.7686 2.1443
C 0.2812 -0.8943 -0.7589
Si 2.6927 -2.0200 0.1915
O -0.6517 1.9705 -0.5536
H 0.4674 -1.7334 1.2080
H -1.5320 3.4649 2.2158
H 3.3849 -1.3719 -0.9415
H 0.7994 -0.1442 -1.3713
C -1.3264 2.7786 1.4143
H 3.5469 -1.8964 1.3921
C -0.7639 3.0846 0.2223
O 0.2090 -2.1232 -1.4596
O -1.8517 -0.3664 -1.7432
C -1.1691 0.9318 0.1692

Rotational constants (GHz): 1.556, 0.559, 0.464

O[C@@H](C[SiH3])[C@H](O)c1ccco1, C7H12O3Si:

23
O[C@@H](C[SiH3])[C@H](O)c1ccco1
H -2.5930 -2.0567 1.7493
H -2.1012 0.2870 1.7495
H 3.1303 2.0801 -0.6395
C -0.1300 2.1428 -0.1801
H 0.7378 -0.6399 1.2842
H -1.2383 -1.1096 3.4988
H -0.0107 -0.9886 -2.7307
Si -1.5569 -1.0502 2.0598
C -0.6876 -0.2352 -1.1048
C 1.1169 2.8362 -0.0413
H 1.2800 3.8212 0.3572
C -0.0070 -1.4108 1.0651
H -1.1099 2.4910 0.0951
C 2.0654 2.0019 -0.5244
H -0.9431 -2.2996 -0.6600
O -0.7624 -0.4291 -2.5032
H 1.6727 -1.3368 -0.9141
O 1.5034 0.8356 -0.9526
O 0.9795 -1.9794 -1.0976
C 0.1546 0.9413 -0.7381
H -1.6993 -0.0128 -0.7614
H 0.4011 -2.3575 1.4268
C -0.2021 -1.5308 -0.4381

Rotational constants (GHz): 1.208, 0.751, 0.598

O[C@H]([C@H](O)Cc1ccc(Cl)cc1)[C@@H]1CO1, C11H13ClO3:

28
O[C@H]([C@H](O)Cc1ccc(Cl)cc1)[C@@H]1CO1
H 0.3245 -1.1714 -1.5044
H -2.9689 -0.7078 0.0088
H 3.8125 0.0547 0.9187
O -0.2741 -0.1989 1.6511
H -1.4889 3.0506 -2.8363
H 0.9703 -2.4223 1.2094
Cl -4.2048 3.4573 -2.1271
H 0.0908 1.2339 -2.2623
C 0.5133 -0.4618 0.5005
C 2.3335 -1.0574 2.1055
H 3.1458 -2.1937 0.1701
C -1.8014 2.2279 -2.2103
H -0.9611 0.4258 1.4031
C 3.5261 -0.2392 1.9197
C -3.5312 1.1354 -0.9252
H 3.8673 0.3922 2.7282
C -1.3238 0.1348 -1.0790
C -0.9226 1.2045 -1.8826
C 1.5191 -1.5182 0.9190
C -2.6364 0.1171 -0.6080
H 1.0702 0.4358 0.2054
O 2.3531 -1.7778 -0.1886
O 3.6362 -1.6507 2.1793
C -3.1026 2.1843 -1.7243
H 1.8059 -1.0065 3.0480
H -0.8652 -1.8372 -0.3812
C -0.3399 -0.9271 -0.6763
H -4.5476 1.1158 -0.5610

Rotational constants (GHz): 1.695, 0.185, 0.184